**Deprotonation enthalpy by substituent, calculated (isolated molecules, 298.15 K, ±0.5 kcal/mol)**

substituent	molecule	product	deprotonation enthalpy (kcal/mol)
acetamido	C#CCNC(C)=O	[C-]#CCNC(C)=O	369.8
4-nitrophenyl	C#CCc1ccc([N+](=O)[O-])cc1	[C-]#CCc1ccc([N+](=O)[O-])cc1	370.1
2-thienyl	2-propargylthiophene, C#CCc1cccs1	[C-]#CCc1cccs1	375.1
dimethylphosphino	C#CCP(C)C	[C-]#CCP(C)C	375.1
trimethylsilyl	C#CC[Si](C)(C)C	[C-]#CC[Si](C)(C)C	379.6

substituent,molecule,product,deprotonation enthalpy (kcal/mol)
cyano,N#CCC(=O)CC(F)(F)F,N#CCC(=O)[CH-]C(F)(F)F,335.6
bromo,O=C(CBr)CC(F)(F)F,O=C([CH-]C(F)(F)F)CBr,340.6
acetyl,CC(=O)CC(=O)CC(F)(F)F,CC(=O)CC(=O)[CH-]C(F)(F)F,341.1
methoxy,COCC(=O)CC(F)(F)F,COCC(=O)[CH-]C(F)(F)F,345.6
isopropyl,CC(C)CC(=O)CC(F)(F)F,CC(C)CC(=O)[CH-]C(F)(F)F,347.2